Bond strengths, calculated (gas phase, 298.15 K, some bonds left out, machine-learned potential, ±2 kJ/mol)

CCc1csc(SC)n1

bond	radicals formed	bond dissociation enthalpy (kJ/mol)
C-S	CCc1csc([S])n1 + methyl radical ([CH3])	281
C-C	methyl radical ([CH3]) + [CH2]c1csc(SC)n1	326
C-S	CCc1cs[c]n1 + C[S]	363
C-H	C[CH]c1csc(SC)n1 + hydrogen atom ([H])	365
C-H	[CH2]Sc1nc(CC)cs1 + hydrogen atom ([H])	399
C-H	[CH2]Cc1csc(SC)n1 + hydrogen atom ([H])	427
C-C	ethyl radical ([CH2]C) + CSc1n[c]cs1	443
C-H	CCc1[c]sc(SC)n1 + hydrogen atom ([H])	495

CC(O[N+](=O)[O-])P(C)C

bond	radicals formed	bond dissociation enthalpy (kJ/mol)
N-O	CC([O])P(C)C + O=[N+][O-]	138
C-P	C[P]C(C)O[N+](=O)[O-] + methyl radical ([CH3])	317
C-O	C[CH]P(C)C + [O][N+](=O)[O-]	330
C-C	methyl radical ([CH3]) + CP(C)[CH]O[N+](=O)[O-]	362
C-H	[CH2]P(C)C(C)O[N+](=O)[O-] + hydrogen atom ([H])	412
C-H	[CH2]C(O[N+](=O)[O-])P(C)C + hydrogen atom ([H])	425

ClC1C2C(C3CO3)C12

bond	radicals formed	bond dissociation enthalpy (kJ/mol)
C-Cl	chlorine atom ([Cl]) + [CH]1C2C1C2C1CO1	362
C-C	ClC1C2[CH]C12 + [CH]1CO1	414
C-H	ClC1C2[C](C3CO3)C12 + hydrogen atom ([H])	418
C-H	Cl[C]1C2C1C2C1CO1 + hydrogen atom ([H])	424
C-H	ClC1C2C([C]3CO3)C12 + hydrogen atom ([H])	427
C-H	ClC1C2C(C3[CH]O3)C12 + hydrogen atom ([H])	437
C-H	ClC1[C]2C(C3CO3)C21 + hydrogen atom ([H])	473

OCCCc1cccc(C2CC2)c1

bond	radicals formed	bond dissociation enthalpy (kJ/mol)
C-C	[CH2]CO + [CH2]c1cccc(C2CC2)c1	323
C-C	[CH2]O + [CH2]Cc1cccc(C2CC2)c1	362
C-H	OCC[CH]c1cccc(C2CC2)c1 + hydrogen atom ([H])	369
C-O	hydroxyl radical ([OH]) + [CH2]CCc1cccc(C2CC2)c1	393
C-H	O[CH]CCc1cccc(C2CC2)c1 + hydrogen atom ([H])	396
C-H	OCCCc1cccc([C]2CC2)c1 + hydrogen atom ([H])	405
C-H	OC[CH]Cc1cccc(C2CC2)c1 + hydrogen atom ([H])	416
C-C	[CH2]CCO + [c]1cccc(C2CC2)c1	428
O-H	[O]CCCc1cccc(C2CC2)c1 + hydrogen atom ([H])	439
C-H	OCCCc1cccc(C2[CH]C2)c1 + hydrogen atom ([H])	452
C-H	OCCCc1[c]c(C2CC2)ccc1 + hydrogen atom ([H])	464
C-C	OCCCc1c[c]ccc1 + [CH]1CC1	466
C-H	OCCCc1c[c]cc(C2CC2)c1 + hydrogen atom ([H])	470
C-H	OCCCc1cc[c]c(C2CC2)c1 + hydrogen atom ([H])	471
C-H	OCCCc1[c]ccc(C2CC2)c1 + hydrogen atom ([H])	471

CS(=O)(=O)N1CCOC(Cc2ccccc2)C1

bond	radicals formed	bond dissociation enthalpy (kJ/mol)
N-S	C[S](=O)=O + c1ccc(CC2C[N]CCO2)cc1	300
C-S	methyl radical ([CH3]) + O=[S](=O)N1CCOC(Cc2ccccc2)C1	308
C-C	CS(=O)(=O)N1C[CH]OCC1 + benzyl radical ([CH2]c1ccccc1)	326
C-H	CS(=O)(=O)N1CCOC([CH]c2ccccc2)C1 + hydrogen atom ([H])	380
C-H	CS(=O)(=O)N1[CH]C(Cc2ccccc2)OCC1 + hydrogen atom ([H])	398
C-H	CS(=O)(=O)N1[CH]COC(Cc2ccccc2)C1 + hydrogen atom ([H])	399
C-H	CS(=O)(=O)N1CCO[C](Cc2ccccc2)C1 + hydrogen atom ([H])	402
C-H	CS(=O)(=O)N1C[CH]OC(Cc2ccccc2)C1 + hydrogen atom ([H])	408
C-H	[CH2]S(=O)(=O)N1CCOC(Cc2ccccc2)C1 + hydrogen atom ([H])	433
C-C	[CH2]C1CN(S(C)(=O)=O)CCO1 + phenyl radical ([c]1ccccc1)	434
C-H	CS(=O)(=O)N1CCOC(Cc2[c]cccc2)C1 + hydrogen atom ([H])	469
C-H	CS(=O)(=O)N1CCOC(Cc2c[c]ccc2)C1 + hydrogen atom ([H])	471
C-H	CS(=O)(=O)N1CCOC(Cc2cc[c]cc2)C1 + hydrogen atom ([H])	472

CC(=O)NC1CCN(NC(C)=O)C(=O)C1

bond	radicals formed	bond dissociation enthalpy (kJ/mol)
C-N	CC(=O)NC1CCN([NH])C(=O)C1 + acetyl radical (C[C]=O)	333
N-N	CC(=O)NC1CC[N]C(=O)C1 + CC([NH])=O	354
C-C	methyl radical ([CH3]) + CC(=O)NN1CCC(N[C]=O)CC1=O	374
C-C	CC(=O)NC1CCN(N[C]=O)C(=O)C1 + methyl radical ([CH3])	386
C-H	CC(=O)NC1C[CH]N(NC(C)=O)C(=O)C1 + hydrogen atom ([H])	389
N-H	CC(=O)[N]N1CCC(NC(C)=O)CC1=O + hydrogen atom ([H])	402
C-H	CC(=O)NC1[CH]C(=O)N(NC(C)=O)CC1 + hydrogen atom ([H])	406
C-H	[CH2]C(=O)NC1CCN(NC(C)=O)C(=O)C1 + hydrogen atom ([H])	412
C-H	CC(=O)N[C]1CCN(NC(C)=O)C(=O)C1 + hydrogen atom ([H])	413
C-H	[CH2]C(=O)NN1CCC(NC(C)=O)CC1=O + hydrogen atom ([H])	413
C-N	CC([NH])=O + CC(=O)NN1CC[CH]CC1=O	418
C-N	acetyl radical (C[C]=O) + CC(=O)NN1CCC([NH])CC1=O	420
C-H	CC(=O)NC1[CH]CN(NC(C)=O)C(=O)C1 + hydrogen atom ([H])	423
N-H	CC(=O)[N]C1CCN(NC(C)=O)C(=O)C1 + hydrogen atom ([H])	465

CSc1cc(F)on1

bond	radicals formed	bond dissociation enthalpy (kJ/mol)
C-S	methyl radical ([CH3]) + Fc1cc([S])no1	307
C-S	C[S] + Fc1c[c]no1	384
C-H	[CH2]Sc1cc(F)on1 + hydrogen atom ([H])	403
C-H	CSc1[c]c(F)on1 + hydrogen atom ([H])	516
C-F	CSc1c[c]on1 + fluorine atom ([F])	540

COC(=O)c1cccc(S(=O)(=O)NCC#N)c1

bond	radicals formed	bond dissociation enthalpy (kJ/mol)
N-S	COC(=O)c1cccc([S](=O)=O)c1 + N#CC[NH]	310
C-N	COC(=O)c1cccc(S([NH])(=O)=O)c1 + [CH2]C#N	329
C-S	COC(=O)c1c[c]ccc1 + N#CCN[S](=O)=O	361
C-H	COC(=O)c1cccc(S(=O)(=O)N[CH]C#N)c1 + hydrogen atom ([H])	364
C-O	methyl radical ([CH3]) + N#CCNS(=O)(=O)c1cccc(C([O])=O)c1	372
C-H	[CH2]OC(=O)c1cccc(S(=O)(=O)NCC#N)c1 + hydrogen atom ([H])	416
C-O	methoxy radical (C[O]) + N#CCNS(=O)(=O)c1cccc([C]=O)c1	425
N-H	COC(=O)c1cccc(S(=O)(=O)[N]CC#N)c1 + hydrogen atom ([H])	432
C-C	CO[C]=O + N#CCNS(=O)(=O)c1c[c]ccc1	451
C-C	[CH2]NS(=O)(=O)c1cccc(C(=O)OC)c1 + [C]#N	468
C-H	COC(=O)c1c[c]cc(S(=O)(=O)NCC#N)c1 + hydrogen atom ([H])	476
C-H	COC(=O)c1cc[c]c(S(=O)(=O)NCC#N)c1 + hydrogen atom ([H])	478
C-H	COC(=O)c1[c]ccc(S(=O)(=O)NCC#N)c1 + hydrogen atom ([H])	479
C-H	COC(=O)c1[c]c(S(=O)(=O)NCC#N)ccc1 + hydrogen atom ([H])	481